Computed electron affinities of radicals (isolated molecules, 298.15 K, machine-learned potential, ±0.5 kcal/mol)

| radical | anion | electron affinity (kcal/mol) |
| --- | --- | --- |
| CC(=O)Nc1noc(N[NH])n1 | CC(=O)Nc1noc(N[NH-])n1 | 35.6 |
| [CH2]C(=O)Nc1noc(NN)n1 | [CH2-]C(=O)Nc1noc(NN)n1 | 47.5 |
| CC(=O)Nc1noc([N]N)n1 | CC(=O)Nc1noc([N-]N)n1 | 54.6 |
| [CH2]C(=O)Nc1occ2ccc(C(F)(F)F)cc12 | [CH2-]C(=O)Nc1occ2ccc(C(F)(F)F)cc12 | 56.6 |
| [CH2]C(=O)Nc1scnc1C(C)=O | [CH2-]C(=O)Nc1scnc1C(C)=O | 56.8 |
| CC(=O)[N]c1occ2ccc(C(F)(F)F)cc12 | CC(=O)[N-]c1occ2ccc(C(F)(F)F)cc12 | 59.4 |
| CC(=O)[N]c1noc(NN)n1 | CC(=O)[N-]c1noc(NN)n1 | 69.9 |
| CC(=O)[N]c1scnc1C(C)=O | CC(=O)[N-]c1scnc1C(C)=O | 73.5 |